## Conformers (calculated, gas phase, atoms numbered as in the SMILES, hydrogens last, from a machine-learned potential, ±0.4 kJ/mol)

### C[C@@H](Cc1ccccc1)[C@H]1CN[C@@H](F)[C@]2(N)CCN[C@@H]12

conformer: shape, ΔE (kJ/mol)
1: C1-C2-C3-C4 69°; C2-C3-C4-C5 92°; C1-C2-C10-C11 44°; C13-C15-N16-H37 47°, 0.00
2: C1-C2-C3-C4 -175°; C2-C3-C4-C5 63°; C1-C2-C10-C11 -59°; C13-C15-N16-H37 49°, 6.27
3: C1-C2-C3-C4 70°; C2-C3-C4-C5 92°; C1-C2-C10-C11 44°; C13-C15-N16-H37 47°, 7.61
4: C1-C2-C3-C4 -67°; C2-C3-C4-C5 108°; C1-C2-C10-C11 39°; C13-C15-N16-H37 48°, 7.63
5: C1-C2-C3-C4 -69°; C2-C3-C4-C5 102°; C1-C2-C10-C11 39°; C13-C15-N16-H37 -163°, 11.95

### C[C@@H](Cc1ccnnc1B(O)O)c1nnno1

1: C1-C2-C3-C4 -62°; C2-C3-C4-C5 102°; N8-C9-B10-O11 -179°; C9-B10-O11-H26 -180°; C9-B10-O12-H27 0°; hydrogen bond O12-H···N8 2.13 Å, 0.00
2: C1-C2-C3-C4 -166°; C2-C3-C4-C5 84°; N8-C9-B10-O11 0°; C9-B10-O11-H26 -1°; C9-B10-O12-H27 178°; hydrogen bond O11-H···N8 2.12 Å, 0.70
3: C1-C2-C3-C4 61°; C2-C3-C4-C5 81°; N8-C9-B10-O11 -1°; C9-B10-O11-H26 0°; C9-B10-O12-H27 -179°; hydrogen bond O11-H···N8 2.10 Å, 0.82
4: C1-C2-C3-C4 -168°; C2-C3-C4-C5 83°; N8-C9-B10-O11 2°; C9-B10-O11-H26 -1°; C9-B10-O12-H27 178°; hydrogen bond O11-H···N8 2.13 Å, 0.92
5: C1-C2-C3-C4 62°; C2-C3-C4-C5 83°; N8-C9-B10-O11 178°; C9-B10-O11-H26 -178°; C9-B10-O12-H27 0°; hydrogen bond O12-H···N8 2.10 Å, 2.29

### C[C@@H](Cc1cnccc1B(O)O)[C@@]1(OB(O)O)CCNC1

1: C1-C2-C3-C4 -179°; C2-C3-C4-C5 77°; C8-C9-B10-O11 137°; C9-B10-O11-H31 160°; C9-B10-O12-H32 -178°; hydrogen bond O16-H···N20 1.76 Å, 0.00
2: C1-C2-C3-C4 -161°; C2-C3-C4-C5 72°; C8-C9-B10-O11 -36°; C9-B10-O11-H31 -167°; C9-B10-O12-H32 170°; hydrogen bond O16-H···N20 1.75 Å, 11.13